Effects of one substituent (computed, isolated molecules, 298.15 K, machine-learned potential, ±0.6 kcal/mol)

Bond dissociation enthalpy

substituent: molecule, product, bond dissociation enthalpy (kcal/mol)
trimethylsilyl: CCC(N)[Si](C)(C)C, CCC([NH])[Si](C)(C)C + [H], 94.4
H: CCCN, CCC[NH] + [H], 99.4
carbamoyl: CCC(N)C(N)=O, CCC([NH])C(N)=O + [H], 100.0
methyl: CCC(C)N, CCC(C)[NH] + [H], 100.3
methoxymethyl: CCC(N)COC, CCC([NH])COC + [H], 100.6
chloromethyl: CCC(N)CCl, CCC([NH])CCl + [H], 101.2
propargyl: C#CCC(N)CC, C#CCC([NH])CC + [H], 101.3
hydroxy: CCC(N)O, CCC([NH])O + [H], 101.3
4-pyridyl: CCC(N)c1ccncc1, CCC([NH])c1ccncc1 + [H], 101.4
cyano: CCC(N)C#N, CCC([NH])C#N + [H], 102.7

substituent: molecule, product, bond dissociation enthalpy (kcal/mol)
carboxy: CC(=O)Nc1cccc(CCC(=O)O)c1, CC(=O)Nc1cc[c]c(CCC(=O)O)c1 + [H], 113.0
acetyl: CC(=O)CCc1cccc(NC(C)=O)c1, CC(=O)CCc1[c]ccc(NC(C)=O)c1 + [H], 113.0
formyl: CC(=O)Nc1cccc(CCC=O)c1, CC(=O)Nc1cc[c]c(CCC=O)c1 + [H], 113.0
hydroxymethyl: CC(=O)Nc1cccc(CCCO)c1, CC(=O)Nc1cc[c]c(CCCO)c1 + [H], 113.1
methylthio: CSCCc1cccc(NC(C)=O)c1, CSCCc1[c]ccc(NC(C)=O)c1 + [H], 113.2
cyclopropyl: CC(=O)Nc1cccc(CCC2CC2)c1, CC(=O)Nc1cc[c]c(CCC2CC2)c1 + [H], 113.2
isopropyl: CC(=O)Nc1cccc(CCC(C)C)c1, CC(=O)Nc1cc[c]c(CCC(C)C)c1 + [H], 113.2
acetamido: CC(=O)NCCc1cccc(NC(C)=O)c1, CC(=O)NCCc1[c]ccc(NC(C)=O)c1 + [H], 113.2
acetoxy: CC(=O)Nc1cccc(CCOC(C)=O)c1, CC(=O)Nc1cc[c]c(CCOC(C)=O)c1 + [H], 113.3
cyano: CC(=O)Nc1cccc(CCC#N)c1, CC(=O)Nc1cc[c]c(CCC#N)c1 + [H], 113.3
mercapto: CC(=O)Nc1cccc(CCS)c1, CC(=O)Nc1cc[c]c(CCS)c1 + [H], 113.3
tert-butyl: CC(=O)Nc1cccc(CCC(C)(C)C)c1, CC(=O)Nc1cc[c]c(CCC(C)(C)C)c1 + [H], 113.3
methyl: CCCc1cccc(NC(C)=O)c1, CCCc1[c]ccc(NC(C)=O)c1 + [H], 113.3
H: CCc1cccc(NC(C)=O)c1, CCc1[c]ccc(NC(C)=O)c1 + [H], 113.3
vinyl: C=CCCc1cccc(NC(C)=O)c1, C=CCCc1[c]ccc(NC(C)=O)c1 + [H], 113.3
ethyl: CCCCc1cccc(NC(C)=O)c1, CCCCc1[c]ccc(NC(C)=O)c1 + [H], 113.3
dimethylamino: CC(=O)Nc1cccc(CCN(C)C)c1, CC(=O)Nc1cc[c]c(CCN(C)C)c1 + [H], 113.3
fluoro: CC(=O)Nc1cccc(CCF)c1, CC(=O)Nc1cc[c]c(CCF)c1 + [H], 113.4
chloro: CC(=O)Nc1cccc(CCCl)c1, CC(=O)Nc1cc[c]c(CCCl)c1 + [H], 113.5
carbamoyl: CC(=O)Nc1cccc(CCC(N)=O)c1, CC(=O)Nc1cc[c]c(CCC(N)=O)c1 + [H], 113.7

Deprotonation enthalpy

substituent: molecule, product, deprotonation enthalpy (kcal/mol)
nitro: COC(=O)CNC(=O)NC[N+](=O)[O-], COC(=O)CNC(=O)N[CH-][N+](=O)[O-], 342.3
formyl: COC(=O)CNC(=O)NCC=O, COC(=O)CNC(=O)N[CH-]C=O, 345.5
acetyl: COC(=O)CNC(=O)NCC(C)=O, COC(=O)CNC(=O)N[CH-]C(C)=O, 347.5
cyano: COC(=O)CNC(=O)NCC#N, COC(=O)CNC(=O)N[CH-]C#N, 352.2
carboxy: COC(=O)CNC(=O)NCC(=O)O, COC(=O)CNC(=O)N[CH-]C(=O)O, 352.4
methoxycarbonyl: COC(=O)CNC(=O)NCC(=O)OC, COC(=O)[CH-]NC(=O)NCC(=O)OC, 354.7
methylsulfonyl: COC(=O)CNC(=O)NCS(C)(=O)=O, COC(=O)CNC(=O)N[CH-]S(C)(=O)=O, 358.4
carbamoyl: COC(=O)CNC(=O)NCC(N)=O, COC(=O)CNC(=O)N[CH-]C(N)=O, 358.9